Bond strengths (computed, gas phase, 298.15 K, some bonds left out, ±0.5 kcal/mol):

CC1OC1Oc1ccccc1:

{"bond": "C-H", "radicals_formed": "CC1OC1Oc1[c]cccc1 + [H]", "bond_dissociation_enthalpy_kcal_per_mol": 114.7}
{"bond": "C-H", "radicals_formed": "CC1OC1Oc1cc[c]cc1 + [H]", "bond_dissociation_enthalpy_kcal_per_mol": 113.6}
{"bond": "C-H", "radicals_formed": "CC1OC1Oc1c[c]ccc1 + [H]", "bond_dissociation_enthalpy_kcal_per_mol": 112.7}
{"bond": "C-H", "radicals_formed": "CC1O[C]1Oc1ccccc1 + [H]", "bond_dissociation_enthalpy_kcal_per_mol": 103.6}
{"bond": "C-H", "radicals_formed": "C[C]1OC1Oc1ccccc1 + [H]", "bond_dissociation_enthalpy_kcal_per_mol": 102.1}
{"bond": "C-H", "radicals_formed": "[CH2]C1OC1Oc1ccccc1 + [H]", "bond_dissociation_enthalpy_kcal_per_mol": 99.9}
{"bond": "C-C", "radicals_formed": "[CH3] + [CH]1OC1Oc1ccccc1", "bond_dissociation_enthalpy_kcal_per_mol": 96.9}
{"bond": "C-O", "radicals_formed": "CC1[CH]O1 + [O]c1ccccc1", "bond_dissociation_enthalpy_kcal_per_mol": 76.9}

CC1OC1c1ccc([N+](=O)[O-])cc1:

{"bond": "C-H", "radicals_formed": "CC1OC1c1c[c]c([N+](=O)[O-])cc1 + [H]", "bond_dissociation_enthalpy_kcal_per_mol": 115.6}
{"bond": "C-H", "radicals_formed": "CC1OC1c1[c]cc([N+](=O)[O-])cc1 + [H]", "bond_dissociation_enthalpy_kcal_per_mol": 113.6}
{"bond": "C-C", "radicals_formed": "CC1[CH]O1 + O=[N+]([O-])c1cc[c]cc1", "bond_dissociation_enthalpy_kcal_per_mol": 110.6}
{"bond": "C-H", "radicals_formed": "C[C]1OC1c1ccc([N+](=O)[O-])cc1 + [H]", "bond_dissociation_enthalpy_kcal_per_mol": 102.7}
{"bond": "C-H", "radicals_formed": "[CH2]C1OC1c1ccc([N+](=O)[O-])cc1 + [H]", "bond_dissociation_enthalpy_kcal_per_mol": 99.6}
{"bond": "C-C", "radicals_formed": "[CH3] + O=[N+]([O-])c1ccc(C2[CH]O2)cc1", "bond_dissociation_enthalpy_kcal_per_mol": 97.3}
{"bond": "C-H", "radicals_formed": "CC1O[C]1c1ccc([N+](=O)[O-])cc1 + [H]", "bond_dissociation_enthalpy_kcal_per_mol": 94.5}
{"bond": "C-N", "radicals_formed": "CC1OC1c1cc[c]cc1 + O=[N+][O-]", "bond_dissociation_enthalpy_kcal_per_mol": 74.0}

CN(C)C1OC1S:

{"bond": "C-H", "radicals_formed": "CN(C)C1O[C]1S + [H]", "bond_dissociation_enthalpy_kcal_per_mol": 101.7}
{"bond": "C-H", "radicals_formed": "CN(C)[C]1OC1S + [H]", "bond_dissociation_enthalpy_kcal_per_mol": 97.4}
{"bond": "C-H", "radicals_formed": "[CH2]N(C)C1OC1S + [H]", "bond_dissociation_enthalpy_kcal_per_mol": 94.0}
{"bond": "C-N", "radicals_formed": "C[N]C + SC1[CH]O1", "bond_dissociation_enthalpy_kcal_per_mol": 89.7}
{"bond": "S-H", "radicals_formed": "CN(C)C1OC1[S] + [H]", "bond_dissociation_enthalpy_kcal_per_mol": 85.1}
{"bond": "C-N", "radicals_formed": "[CH3] + C[N]C1OC1S", "bond_dissociation_enthalpy_kcal_per_mol": 80.0}
{"bond": "C-S", "radicals_formed": "CN(C)C1[CH]O1 + [SH]", "bond_dissociation_enthalpy_kcal_per_mol": 77.9}

CN(C)C1OC1S(C)(=O)=O:

{"bond": "C-H", "radicals_formed": "[CH2]S(=O)(=O)C1OC1N(C)C + [H]", "bond_dissociation_enthalpy_kcal_per_mol": 105.5}
{"bond": "C-H", "radicals_formed": "CN(C)C1O[C]1S(C)(=O)=O + [H]", "bond_dissociation_enthalpy_kcal_per_mol": 105.0}
{"bond": "C-H", "radicals_formed": "CN(C)[C]1OC1S(C)(=O)=O + [H]", "bond_dissociation_enthalpy_kcal_per_mol": 100.1}
{"bond": "C-H", "radicals_formed": "[CH2]N(C)C1OC1S(C)(=O)=O + [H]", "bond_dissociation_enthalpy_kcal_per_mol": 94.4}
{"bond": "C-N", "radicals_formed": "C[N]C + CS(=O)(=O)C1[CH]O1", "bond_dissociation_enthalpy_kcal_per_mol": 91.5}
{"bond": "C-N", "radicals_formed": "[CH3] + C[N]C1OC1S(C)(=O)=O", "bond_dissociation_enthalpy_kcal_per_mol": 80.2}
{"bond": "C-S", "radicals_formed": "CN(C)C1OC1[S](=O)=O + [CH3]", "bond_dissociation_enthalpy_kcal_per_mol": 72.5}
{"bond": "C-S", "radicals_formed": "CN(C)C1[CH]O1 + C[S](=O)=O", "bond_dissociation_enthalpy_kcal_per_mol": 72.1}

COC(=O)C1OC1B(O)O:

{"bond": "B-O", "radicals_formed": "COC(=O)C1OC1[B]O + [OH]", "bond_dissociation_enthalpy_kcal_per_mol": 151.3}
{"bond": "O-H", "radicals_formed": "COC(=O)C1OC1B([O])O + [H]", "bond_dissociation_enthalpy_kcal_per_mol": 117.1}
{"bond": "C-B", "radicals_formed": "COC(=O)C1[CH]O1 + O[B]O", "bond_dissociation_enthalpy_kcal_per_mol": 111.2}
{"bond": "C-H", "radicals_formed": "COC(=O)[C]1OC1B(O)O + [H]", "bond_dissociation_enthalpy_kcal_per_mol": 102.5}
{"bond": "C-O", "radicals_formed": "C[O] + O=[C]C1OC1B(O)O", "bond_dissociation_enthalpy_kcal_per_mol": 101.9}
{"bond": "C-H", "radicals_formed": "COC(=O)C1O[C]1B(O)O + [H]", "bond_dissociation_enthalpy_kcal_per_mol": 100.7}
{"bond": "C-H", "radicals_formed": "[CH2]OC(=O)C1OC1B(O)O + [H]", "bond_dissociation_enthalpy_kcal_per_mol": 100.0}
{"bond": "C-C", "radicals_formed": "CO[C]=O + OB(O)C1[CH]O1", "bond_dissociation_enthalpy_kcal_per_mol": 97.8}
{"bond": "C-O", "radicals_formed": "[CH3] + [O]C(=O)C1OC1B(O)O", "bond_dissociation_enthalpy_kcal_per_mol": 90.8}

COC(=O)C1OC1C:

{"bond": "C-H", "radicals_formed": "COC(=O)C1O[C]1C + [H]", "bond_dissociation_enthalpy_kcal_per_mol": 102.2}
{"bond": "C-H", "radicals_formed": "COC(=O)[C]1OC1C + [H]", "bond_dissociation_enthalpy_kcal_per_mol": 100.8}
{"bond": "C-O", "radicals_formed": "C[O] + CC1OC1[C]=O", "bond_dissociation_enthalpy_kcal_per_mol": 100.3}
{"bond": "C-H", "radicals_formed": "[CH2]C1OC1C(=O)OC + [H]", "bond_dissociation_enthalpy_kcal_per_mol": 99.9}
{"bond": "C-H", "radicals_formed": "[CH2]OC(=O)C1OC1C + [H]", "bond_dissociation_enthalpy_kcal_per_mol": 99.6}
{"bond": "C-C", "radicals_formed": "COC(=O)C1[CH]O1 + [CH3]", "bond_dissociation_enthalpy_kcal_per_mol": 97.4}
{"bond": "C-C", "radicals_formed": "CO[C]=O + CC1[CH]O1", "bond_dissociation_enthalpy_kcal_per_mol": 96.6}
{"bond": "C-O", "radicals_formed": "[CH3] + CC1OC1C([O])=O", "bond_dissociation_enthalpy_kcal_per_mol": 88.6}

COC(=O)C1OC1c1ccc(C#N)cc1:

{"bond": "C-C", "radicals_formed": "COC(=O)C1OC1c1cc[c]cc1 + [C]#N", "bond_dissociation_enthalpy_kcal_per_mol": 133.7}
{"bond": "C-H", "radicals_formed": "COC(=O)C1OC1c1c[c]c(C#N)cc1 + [H]", "bond_dissociation_enthalpy_kcal_per_mol": 114.7}
{"bond": "C-H", "radicals_formed": "COC(=O)C1OC1c1[c]cc(C#N)cc1 + [H]", "bond_dissociation_enthalpy_kcal_per_mol": 113.8}
{"bond": "C-C", "radicals_formed": "COC(=O)C1[CH]O1 + N#Cc1cc[c]cc1", "bond_dissociation_enthalpy_kcal_per_mol": 110.5}
{"bond": "C-H", "radicals_formed": "COC(=O)[C]1OC1c1ccc(C#N)cc1 + [H]", "bond_dissociation_enthalpy_kcal_per_mol": 101.2}
{"bond": "C-O", "radicals_formed": "C[O] + N#Cc1ccc(C2OC2[C]=O)cc1", "bond_dissociation_enthalpy_kcal_per_mol": 101.1}
{"bond": "C-H", "radicals_formed": "[CH2]OC(=O)C1OC1c1ccc(C#N)cc1 + [H]", "bond_dissociation_enthalpy_kcal_per_mol": 99.8}
{"bond": "C-H", "radicals_formed": "COC(=O)C1O[C]1c1ccc(C#N)cc1 + [H]", "bond_dissociation_enthalpy_kcal_per_mol": 97.0}
{"bond": "C-C", "radicals_formed": "CO[C]=O + N#Cc1ccc(C2[CH]O2)cc1", "bond_dissociation_enthalpy_kcal_per_mol": 96.5}
{"bond": "C-O", "radicals_formed": "[CH3] + N#Cc1ccc(C2OC2C([O])=O)cc1", "bond_dissociation_enthalpy_kcal_per_mol": 89.8}

COC1OC1c1ccc([N+](=O)[O-])cc1:

{"bond": "C-H", "radicals_formed": "COC1OC1c1c[c]c([N+](=O)[O-])cc1 + [H]", "bond_dissociation_enthalpy_kcal_per_mol": 115.7}
{"bond": "C-H", "radicals_formed": "COC1OC1c1[c]cc([N+](=O)[O-])cc1 + [H]", "bond_dissociation_enthalpy_kcal_per_mol": 113.8}
{"bond": "C-C", "radicals_formed": "COC1[CH]O1 + O=[N+]([O-])c1cc[c]cc1", "bond_dissociation_enthalpy_kcal_per_mol": 109.9}
{"bond": "C-H", "radicals_formed": "CO[C]1OC1c1ccc([N+](=O)[O-])cc1 + [H]", "bond_dissociation_enthalpy_kcal_per_mol": 102.3}
{"bond": "C-H", "radicals_formed": "[CH2]OC1OC1c1ccc([N+](=O)[O-])cc1 + [H]", "bond_dissociation_enthalpy_kcal_per_mol": 98.7}
{"bond": "C-O", "radicals_formed": "C[O] + O=[N+]([O-])c1ccc(C2[CH]O2)cc1", "bond_dissociation_enthalpy_kcal_per_mol": 96.6}
{"bond": "C-H", "radicals_formed": "COC1O[C]1c1ccc([N+](=O)[O-])cc1 + [H]", "bond_dissociation_enthalpy_kcal_per_mol": 94.4}